Computed reaction energies (isolated molecules, 298.15 K, from a machine-learned potential, ±0.5 kcal/mol):

| reaction | heat of reaction (kcal/mol) | ΔG (kcal/mol) |
| --- | --- | --- |
| FCCC(Cl)CF + C -> CCCF + FCCCl | 5.9 | 3.5 |
| FCCC(Cl)CF + C -> CCC(Cl)CF + CF | 5.6 | 4.3 |